**Bonds broken and formed (calculated, isolated molecules, 298.15 K, bond dissociation enthalpies in kcal/mol, from a machine-learned potential, ±0.6 kcal/mol)**

CC(=O)NCOCc1ccccc1 + Cl (hydrogen chloride) -> CC(=O)NCOCc1cccc(Cl)c1 + [H][H] (hydrogen); broken C-H in CC(=O)NCOCc1ccccc1 112.6, Cl-H in Cl (hydrogen chloride) 103.0; formed C-Cl in CC(=O)NCOCc1cccc(Cl)c1 96.0, H-H in [H][H] (hydrogen) 104.1; ΔH 215.6 - 200.1 = 15.5 kcal/mol